**Calculated geometry and vibrations (isolated molecules, Å, at the energy minimum)**

FC(F)(F)[C@H]1CC[C@H]2CSN[C@@H]2[C@H]1/C=C/c1ccccc1, C16H18F3NS:

Harmonic vibrations (cm^-1): 10, 27, 29, 61, 76, 83, 94, 150, 164, 195, 214, 245, 274, 276, 297, 320, 348, 367, 403, 408, 466, 484, 501, 522, 527, 556, 560, 576, 626, 628, 643, 702, 713, 731, 754, 769, 804, 835, 848, 856, 872, 885, 916, 925, 929, 957, 986, 987, 1000, 1005, 1017, 1032, 1050, 1074, 1095, 1100, 1105, 1117, 1128, 1142, 1160, 1172, 1175, 1184, 1201, 1215, 1225, 1237, 1243, 1260, 1275, 1291, 1313, 1326, 1331, 1337, 1343, 1356, 1365, 1382, 1384, 1397, 1402, 1430, 1434, 1484, 1495, 1499, 1505, 1533, 1627, 1651, 1707, 2989, 2996, 3040, 3047, 3062, 3063, 3064, 3093, 3110, 3123, 3127, 3169, 3171, 3183, 3192, 3200, 3209, 3459
Zero-point energy: 198.3 kcal/mol
Entropy at 298.15 K (vibrations below 60 cm^-1 counted as 60): 582.0 J/(mol K)
Rotational constants (GHz): 0.396, 0.167, 0.132

39
C16H18F3NS
H -0.80 -1.48 1.64
C -0.24 -0.56 5.51
C 1.79 -0.98 -3.82
F -0.35 2.45 -1.93
H 1.48 1.38 2.65
H -2.65 0.52 -3.20
H -0.72 -1.11 6.30
H 1.80 -1.82 -4.51
C -0.63 -0.08 -3.70
C 1.26 1.17 4.76
H 0.58 1.09 0.73
H 1.67 -1.99 -0.93
H -1.21 -1.68 3.96
C 0.08 -0.18 3.13
S 3.07 -1.20 -2.52
H 1.96 1.96 4.98
H -2.21 -1.09 -2.66
H 2.01 -0.06 -4.36
H 0.87 0.72 6.83
C 0.86 -0.29 -1.68
C -0.33 -0.30 -0.73
H 0.12 -1.89 -2.85
C 0.49 -0.88 -3.04
H 1.22 0.73 -1.82
C 0.04 0.15 0.65
F -1.43 2.44 -0.07
H -0.67 -1.34 -0.65
C -1.84 -0.06 -2.77
H -2.41 0.24 -0.72
C 0.98 0.84 3.44
C -0.51 -0.88 4.18
H -0.28 0.93 -3.90
C 0.65 0.47 5.80
C -1.44 1.96 -1.32
C -1.54 0.45 -1.35
N 1.99 -1.06 -1.18
F -2.50 2.52 -1.93
H -0.91 -0.52 -4.65
C -0.25 -0.55 1.75

FC(F)(F)[C@H]1CC[C@@H]2CSN[C@H]2[C@@H]1/C=C/c1ccccc1, C16H18F3NS:

Harmonic vibrations (cm^-1): 21, 27, 37, 58, 71, 93, 108, 125, 155, 201, 206, 228, 244, 273, 292, 317, 346, 366, 410, 426, 440, 458, 489, 522, 529, 560, 567, 580, 602, 628, 638, 704, 710, 718, 742, 760, 830, 840, 852, 856, 869, 889, 914, 931, 935, 976, 982, 987, 1004, 1011, 1017, 1041, 1050, 1072, 1085, 1100, 1115, 1118, 1134, 1150, 1162, 1167, 1172, 1180, 1200, 1214, 1229, 1235, 1244, 1250, 1282, 1300, 1307, 1321, 1330, 1335, 1349, 1357, 1363, 1374, 1380, 1396, 1398, 1414, 1424, 1484, 1495, 1500, 1504, 1532, 1626, 1651, 1709, 2996, 3006, 3021, 3026, 3035, 3048, 3063, 3084, 3112, 3122, 3134, 3146, 3172, 3180, 3190, 3197, 3208, 3466
Zero-point energy: 198.0 kcal/mol
Entropy at 298.15 K (vibrations below 60 cm^-1 counted as 60): 585.0 J/(mol K)
Rotational constants (GHz): 0.352, 0.182, 0.128

39
C16H18F3NS
C 1.66 -1.90 1.28
N -0.74 2.41 0.34
H 0.02 -1.07 2.30
C 0.02 -0.51 -1.66
C 1.79 0.04 2.85
C -0.24 1.44 1.31
C 0.92 -0.68 1.81
C -0.36 -0.38 -0.39
H 2.04 -0.65 3.65
C 1.09 1.27 3.42
C 0.49 0.27 0.66
C -2.17 -1.18 -2.68
H 0.58 4.30 2.85
H -1.11 1.07 1.86
C -0.13 -1.59 -3.88
H -3.97 -1.81 -3.65
C -0.85 -2.18 -4.91
H 1.56 2.49 1.72
H -1.34 -0.73 -0.07
F 2.21 -2.61 2.27
C -2.89 -1.76 -3.71
S -1.22 3.78 1.28
H -0.69 3.30 3.58
H -2.69 -0.77 -1.82
F 2.65 -1.56 0.45
H 0.21 0.97 3.99
C 0.67 2.19 2.29
H 1.40 0.65 0.19
H 1.76 1.79 4.11
H 2.72 0.34 2.37
H 1.03 -0.19 -1.93
C -2.24 -2.26 -4.83
H -0.33 -2.56 -5.78
C -0.09 3.46 2.69
F 0.85 -2.74 0.62
H 0.95 -1.53 -3.94
H -2.80 -2.71 -5.64
C -0.78 -1.10 -2.74
H 0.02 2.69 -0.27

C=C[C@H](CCl)O/C=C\B(O)O, C6H10BClO3:

Harmonic vibrations (cm^-1): 22, 50, 64, 75, 106, 128, 185, 221, 276, 309, 327, 368, 427, 467, 518, 569, 655, 669, 686, 705, 781, 796, 798, 890, 938, 963, 971, 1019, 1028, 1045, 1086, 1088, 1139, 1159, 1224, 1253, 1281, 1315, 1334, 1349, 1381, 1426, 1462, 1465, 1478, 1676, 1693, 3039, 3093, 3146, 3159, 3161, 3164, 3191, 3243, 3806, 3860
Zero-point energy: 102.5 kcal/mol
Entropy at 298.15 K (vibrations below 60 cm^-1 counted as 60): 468.3 J/(mol K)
Rotational constants (GHz): 1.193, 0.564, 0.400

21
C6H10BClO3
H 0.10 1.74 3.12
H -1.38 -3.61 -3.14
H 0.59 -1.31 -1.78
Cl 3.05 -0.24 -0.45
C 0.78 0.77 0.66
O -1.81 -3.28 -2.35
H -0.38 2.58 0.21
C -1.04 -0.67 0.23
H 1.02 0.18 1.55
O 0.07 -0.05 -0.27
H -1.42 -0.26 1.15
O 0.14 -1.98 -2.29
C -0.01 1.98 1.04
H 2.65 1.81 0.61
B -1.06 -2.32 -1.74
H -2.51 -2.08 0.02
H 1.84 1.70 -0.96
C -1.61 -1.69 -0.43
C 2.06 1.17 -0.03
H -0.81 3.23 2.53
C -0.25 2.34 2.30

CC(C)c1ccc(C=O)c(C(=O)NCc2cnccn2)c1, C16H17N3O2:

Harmonic vibrations (cm^-1): 12, 19, 27, 38, 57, 71, 90, 111, 133, 153, 184, 197, 224, 238, 255, 265, 280, 289, 326, 363, 387, 411, 431, 440, 460, 475, 522, 541, 599, 609, 645, 666, 685, 734, 762, 770, 795, 829, 843, 860, 864, 908, 923, 934, 954, 960, 978, 989, 996, 1021, 1022, 1037, 1077, 1085, 1098, 1133, 1140, 1158, 1175, 1195, 1205, 1228, 1243, 1254, 1264, 1280, 1295, 1320, 1339, 1340, 1372, 1389, 1402, 1420, 1428, 1444, 1449, 1493, 1499, 1506, 1511, 1514, 1518, 1525, 1547, 1588, 1616, 1630, 1650, 1720, 1741, 3029, 3031, 3033, 3036, 3040, 3062, 3105, 3110, 3118, 3121, 3171, 3171, 3185, 3191, 3202, 3204, 3606
Zero-point energy: 192.4 kcal/mol
Entropy at 298.15 K (vibrations below 60 cm^-1 counted as 60): 608.6 J/(mol K)
Rotational constants (GHz): 0.409, 0.171, 0.129

38
C16H17N3O2
C 4.17 -1.04 -1.02
H 0.56 3.22 1.14
H 0.86 -3.71 -0.52
H 4.54 -0.09 -0.66
C 5.01 -1.94 -1.66
N 4.56 -3.11 -2.12
C -0.35 3.82 1.17
H 0.87 -0.93 -0.13
C -1.02 -1.79 -0.11
C 3.27 -3.36 -1.93
H -0.72 3.83 2.19
H -0.56 0.76 -0.73
H -3.73 0.33 3.02
C -1.23 0.69 0.11
C -1.59 -0.58 0.57
H -3.11 2.58 2.17
C -2.50 -0.71 1.63
H -2.35 -2.90 1.84
O -1.68 -2.78 -0.38
C -2.88 -2.02 2.21
C 2.42 -2.46 -1.29
H 0.09 2.78 -1.32
H 2.89 -4.31 -2.29
C -2.68 1.70 1.72
C -0.88 3.28 -1.23
H -0.10 4.84 0.88
N 2.87 -1.29 -0.84
H 6.06 -1.72 -1.80
C 0.96 -2.79 -1.10
O -3.74 -2.12 3.07
H 0.49 -2.98 -2.06
N 0.29 -1.70 -0.43
H -1.57 2.81 -1.92
H -2.29 3.84 0.27
C -1.77 1.84 0.67
C -3.03 0.45 2.20
H -0.74 4.32 -1.53
C -1.39 3.23 0.21

O=C(Cc1cccs1)OCc1ccco1, C11H10O3S:

Harmonic vibrations (cm^-1): 20, 25, 34, 57, 74, 100, 187, 228, 252, 272, 362, 372, 463, 488, 549, 577, 611, 632, 654, 696, 710, 752, 755, 766, 804, 836, 840, 858, 874, 888, 901, 913, 937, 961, 1003, 1019, 1038, 1062, 1097, 1111, 1136, 1186, 1203, 1247, 1257, 1263, 1293, 1322, 1332, 1397, 1401, 1434, 1475, 1482, 1483, 1540, 1579, 1643, 1801, 3071, 3105, 3141, 3169, 3210, 3226, 3253, 3261, 3273, 3291
Zero-point energy: 119.0 kcal/mol
Entropy at 298.15 K (vibrations below 60 cm^-1 counted as 60): 488.2 J/(mol K)
Rotational constants (GHz): 0.791, 0.466, 0.356

25
C11H10O3S
C 0.77 1.76 -0.59
H -0.13 -3.86 -1.27
H 2.10 2.12 1.04
C 0.34 1.12 1.75
H -1.04 2.38 2.82
O 0.77 -2.06 -1.73
H -0.59 -1.92 3.27
C 1.34 0.23 -2.28
C 0.32 -0.83 -2.11
H 0.98 0.99 -2.96
C -0.65 1.38 2.66
C -0.32 -2.84 -1.56
H -1.88 0.22 4.09
C -1.04 -0.83 -2.17
C 1.03 2.11 0.86
O -0.13 2.20 -1.26
H -1.65 0.02 -2.42
O 1.66 0.84 -1.01
H 0.62 3.10 1.05
C -0.45 -0.91 2.93
H 2.28 -0.19 -2.62
C -1.11 0.22 3.34
C -1.46 -2.15 -1.81
H -2.46 -2.52 -1.75
S 0.71 -0.56 1.72

[SiH3]C/N=C/c1ccc(Cl)cc1, C8H10ClNSi:

Harmonic vibrations (cm^-1): 34, 48, 83, 112, 155, 180, 254, 294, 305, 370, 417, 422, 498, 514, 525, 613, 640, 714, 721, 755, 838, 849, 854, 902, 937, 960, 962, 967, 985, 997, 1034, 1049, 1118, 1120, 1188, 1209, 1243, 1252, 1311, 1327, 1397, 1436, 1467, 1530, 1616, 1645, 1692, 2249, 2257, 2271, 2976, 3006, 3074, 3178, 3203, 3215, 3217
Zero-point energy: 97.5 kcal/mol
Entropy at 298.15 K (vibrations below 60 cm^-1 counted as 60): 447.4 J/(mol K)
Rotational constants (GHz): 3.149, 0.266, 0.257

21
C8H10ClNSi
H -2.13 -4.57 -1.31
C 2.26 1.71 0.97
C 1.51 0.75 0.29
C 0.25 3.01 1.34
N -0.17 -1.13 -1.09
H -0.22 3.89 1.75
C 0.14 0.92 0.13
Si -1.21 -3.62 -0.66
H 0.12 -4.24 -0.51
H 1.99 -0.13 -0.12
H 3.32 1.59 1.10
Cl 2.55 4.02 2.33
H -1.55 2.18 0.54
H -1.75 0.13 -0.65
C -0.67 -0.08 -0.58
C 1.62 2.83 1.49
H -2.08 -1.64 -1.90
H -1.74 -3.25 0.66
H -0.66 -2.35 -2.69
C -0.48 2.05 0.66
C -1.08 -2.07 -1.73